Computed reaction enthalpies from bond strengths (gas phase, 298.15 K, bond dissociation enthalpies in kcal/mol, ±0.6 kcal/mol)

C=CCCC(C=C)c1cccs1 + Cl -> C=CC(Cl)CC(C=C)c1cccs1 + [H][H]
Broken: C-H in C=CCCC(C=C)c1cccs1 86.8, Cl-H in Cl 103.0
Formed: C-Cl in C=CC(Cl)CC(C=C)c1cccs1 72.5, H-H in [H][H] 104.1
ΔH = 189.8 - 176.6 = 13.2 kcal/mol